Proton affinities (calculated, isolated molecules, 298.15 K, ±1.7 kJ/mol)

**CC(N)CCBr**

ion formed,atom,proton affinity (kJ/mol)
CC([NH3+])CCBr,N,932

**C=NCC#N**

ion formed,atom,proton affinity (kJ/mol)
C=[NH+]CC#N,N,837
C=NCC#[NH+],N,782